## Calculated reaction energies (gas phase, 298.15 K, ±3 kJ/mol)

reaction	type	heat of reaction (kJ/mol)	ΔG (kJ/mol)
CC(C)c1nc(C#N)co1 + O[N+](=O)[O-] (nitric acid) -> CC(C)c1nc(C#N)c([N+](=O)[O-])o1 + O (water)	nitration of the aromatic ring with nitric acid	-78.5	-73.4
CC(C)c1nc(C#N)co1 + ClCl (chlorine) -> CC(CCl)c1nc(C#N)co1 + Cl (hydrogen chloride)	chlorination of a saturated carbon	-115.2	-113.0
CC(C)c1nc(C#N)co1 + C (methane) -> CC (ethane) + CCc1nc(C#N)co1	exchange of groups with methane	17.0	12.2
CC(C)c1nc(C#N)co1 + O (water) -> CC(C)c1nc(C(N)=O)co1	addition of water to the C≡N bond	-98.3	-51.5
O=Cc1cccnc1C=O + ClCl (chlorine) -> O=Cc1nccc(Cl)c1C=O + Cl (hydrogen chloride)	chlorination of the aromatic ring	-102.0	-97.9
O=Cc1cccnc1C=O + NO (hydroxylamine) -> O=Cc1ncccc1C=NO + O (water)	oxime formation	-60.4	-54.3
O=Cc1cccnc1C=O + CN (methylamine) -> CN=Cc1ncccc1C=O + O (water)	imine formation with methylamine	-28.9	-22.1
O=Cc1cccnc1C=O + CO (methanol) -> COC(O)c1ncccc1C=O	addition of methanol to the carbonyl group	-56.5	-0.5